Enthalpies of homolysis (calculated, isolated molecules, 298.15 K, ±0.6 kcal/mol)

**COCC1CC1C=C(OC(F)(F)F)c1csnn1**

| bond | radicals formed | enthalpy of homolysis (kcal/mol) |
| --- | --- | --- |
| C-O | COCC1CC1C=C([O])c1csnn1 + F[C](F)F | 72.6 |
| C-O | C[O] + [CH2]C1CC1C=C(OC(F)(F)F)c1csnn1 | 82.3 |
| C-O | [CH3] + [O]CC1CC1C=C(OC(F)(F)F)c1csnn1 | 84.1 |
| C-H | CO[CH]C1CC1C=C(OC(F)(F)F)c1csnn1 + [H] | 92.4 |
| C-H | COCC1C[C]1C=C(OC(F)(F)F)c1csnn1 + [H] | 92.8 |
| C-C | [CH2]OC + FC(F)(F)OC(=CC1[CH]C1)c1csnn1 | 96.4 |
| C-H | [CH2]OCC1CC1C=C(OC(F)(F)F)c1csnn1 + [H] | 97.4 |
| C-O | COCC1CC1C=[C]c1csnn1 + [O]C(F)(F)F | 106.8 |
| C-H | COC[C]1CC1C=C(OC(F)(F)F)c1csnn1 + [H] | 107.0 |
| C-H | COCC1[CH]C1C=C(OC(F)(F)F)c1csnn1 + [H] | 109.0 |
| C-H | COCC1CC1[C]=C(OC(F)(F)F)c1csnn1 + [H] | 109.5 |
| C-C | COCC1[CH]C1 + [CH]=C(OC(F)(F)F)c1csnn1 | 115.6 |
| C-H | COCC1CC1C=C(OC(F)(F)F)c1[c]snn1 + [H] | 120.2 |
| C-C | COCC1CC1C=[C]OC(F)(F)F + [c]1csnn1 | 123.9 |
| C-F | COCC1CC1C=C(O[C](F)F)c1csnn1 + [F] | 128.3 |

**CS(=O)(=O)C1CCC(C#N)C1**

| bond | radicals formed | enthalpy of homolysis (kcal/mol) |
| --- | --- | --- |
| C-S | C[S](=O)=O + N#CC1C[CH]CC1 | 69.9 |
| C-S | [CH3] + N#CC1CCC([S](=O)=O)C1 | 72.2 |
| C-H | CS(=O)(=O)C1CC[C](C#N)C1 + [H] | 90.1 |
| C-H | CS(=O)(=O)C1[CH]CC(C#N)C1 + [H] | 96.7 |
| C-H | CS(=O)(=O)[C]1CCC(C#N)C1 + [H] | 97.0 |
| C-H | CS(=O)(=O)C1[CH]C(C#N)CC1 + [H] | 98.2 |
| C-H | CS(=O)(=O)C1C[CH]C(C#N)C1 + [H] | 99.2 |
| C-H | [CH2]S(=O)(=O)C1CCC(C#N)C1 + [H] | 104.7 |
| C-C | CS(=O)(=O)C1C[CH]CC1 + [C]#N | 118.5 |

**CC(=O)Oc1cccc(S(C)(=O)=O)c1**

| bond | radicals formed | enthalpy of homolysis (kcal/mol) |
| --- | --- | --- |
| C-S | CC(=O)Oc1cccc([S](=O)=O)c1 + [CH3] | 72.4 |
| C-O | C[C]=O + CS(=O)(=O)c1cccc([O])c1 | 78.6 |
| C-S | CC(=O)Oc1c[c]ccc1 + C[S](=O)=O | 83.2 |
| C-C | [CH3] + CS(=O)(=O)c1cccc(O[C]=O)c1 | 94.5 |
| C-H | [CH2]C(=O)Oc1cccc(S(C)(=O)=O)c1 + [H] | 98.6 |
| C-O | CC([O])=O + CS(=O)(=O)c1c[c]ccc1 | 100.5 |
| C-H | [CH2]S(=O)(=O)c1cccc(OC(C)=O)c1 + [H] | 104.5 |
| C-H | CC(=O)Oc1c[c]cc(S(C)(=O)=O)c1 + [H] | 113.4 |
| C-H | CC(=O)Oc1[c]ccc(S(C)(=O)=O)c1 + [H] | 114.3 |
| C-H | CC(=O)Oc1[c]c(S(C)(=O)=O)ccc1 + [H] | 114.8 |
| C-H | CC(=O)Oc1cc[c]c(S(C)(=O)=O)c1 + [H] | 115.4 |